# Calculated conformers of CN(C)[C@@H]1CCC[C@H](SCC2CC2)CC1 (isolated molecules, atoms numbered as in the SMILES, hydrogens last, from a machine-learned potential, ±0.4 kJ/mol)

conformer: shape | relative energy (kJ/mol)
- 1: C1-N2-C4-C5 78°; C7-C8-S9-C10 163°; C8-S9-C10-C11 -71°; S9-C10-C11-C12 -150° | 0.00
- 2: C1-N2-C4-C5 -66°; C7-C8-S9-C10 161°; C8-S9-C10-C11 -75°; S9-C10-C11-C12 -153° | 1.09
- 3: C1-N2-C4-C5 77°; C7-C8-S9-C10 162°; C8-S9-C10-C11 -177°; S9-C10-C11-C12 -83° | 1.42
- 4: C1-N2-C4-C5 -60°; C7-C8-S9-C10 57°; C8-S9-C10-C11 57°; S9-C10-C11-C12 146° | 3.10
- 5: C1-N2-C4-C5 -60°; C7-C8-S9-C10 143°; C8-S9-C10-C11 67°; S9-C10-C11-C12 -94° | 3.67